Reaction enthalpies from bond strengths, calculated (gas phase, 298.15 K, bond dissociation enthalpies in kJ/mol, from a machine-learned potential, ±2 kJ/mol)

CC#CCSC(C)=O + Br → CC(=O)Br + CC#CCS
Broken: C-S in CC#CCSC(C)=O 316.5, Br-H in Br 364.7
Formed: C-Br in CC(=O)Br 290.0, S-H in CC#CCS 366.0
ΔH = 681.2 - 656.0 = 25.2 kJ/mol

C#Cc1cocc1OC + F → CF + C#Cc1cocc1O
Broken: C-O in C#Cc1cocc1OC 253.3, F-H in F 570.3
Formed: C-F in CF 461.5, O-H in C#Cc1cocc1O 348.8
ΔH = 823.6 - 810.3 = 13.3 kJ/mol